Enthalpies of homolysis (computed, isolated molecules, 298.15 K, some bonds left out, machine-learned potential, ±0.5 kcal/mol)

C(=CC1CCC1)=CC1CC1

bond: radicals formed; enthalpy of homolysis (kcal/mol)
- C-C: [CH]=C=CC1CC1 + [CH]1CCC1; 78.5
- C-H: [C](=C=CC1CC1)C1CCC1 + [H]; 85.6
- C-H: C(=C[C]1CCC1)=CC1CC1 + [H]; 86.5
- C-H: [C](=C=CC1CCC1)C1CC1 + [H]; 86.7
- C-C: [CH]=C=CC1CCC1 + [CH]1CC1; 88.2
- C-H: C(=C[C]1CC1)=CC1CCC1 + [H]; 97.8
- C-H: C(=CC1C[CH]C1)=CC1CC1 + [H]; 100.1
- C-H: C(=CC1[CH]CC1)=CC1CC1 + [H]; 101.0
- C-H: C(=CC1[CH]C1)=CC1CCC1 + [H]; 108.5

C(=COc1ccccc1)=CC1CC1

- C-O: [CH]=C=CC1CC1 + [O]c1ccccc1; 52.9
- C-O: [O]C=C=CC1CC1 + [c]1ccccc1; 78.9
- C-H: [C](=C=COc1ccccc1)C1CC1 + [H]; 85.9
- C-C: [CH]=C=COc1ccccc1 + [CH]1CC1; 87.8
- C-H: [C](=C=CC1CC1)Oc1ccccc1 + [H]; 94.6
- C-H: C(=COc1ccccc1)=C[C]1CC1 + [H]; 97.4
- C-H: C(=COc1ccccc1)=CC1[CH]C1 + [H]; 108.6
- C-H: C(=COc1c[c]ccc1)=CC1CC1 + [H]; 112.7
- C-H: C(=COc1cc[c]cc1)=CC1CC1 + [H]; 113.3

C(=Cc1cccs1)=CC1CC1

- C-H: [C](=C=Cc1cccs1)C1CC1 + [H]; 79.6
- C-C: [CH]=C=Cc1cccs1 + [CH]1CC1; 81.6
- C-H: [C](=C=CC1CC1)c1cccs1 + [H]; 83.8
- C-H: C(=C[C]1CC1)=Cc1cccs1 + [H]; 98.1
- C-C: [CH]=C=CC1CC1 + [c]1cccs1; 98.7
- C-H: C(=Cc1cccs1)=CC1[CH]C1 + [H]; 109.4
- C-H: C(=Cc1c[c]cs1)=CC1CC1 + [H]; 115.3
- C-H: C(=Cc1[c]ccs1)=CC1CC1 + [H]; 115.7
- C-H: C(=Cc1cc[c]s1)=CC1CC1 + [H]; 117.6